**Bond dissociation enthalpies (computed, gas phase, 298.15 K, some bonds left out, from a machine-learned potential, ±2 kJ/mol)**

**O=[N+]([O-])c1ccc(C(CBr)=NO)cc1**

| bond | radicals formed | bond dissociation enthalpy (kJ/mol) |
| --- | --- | --- |
| C-C | O=[N+]([O-])c1cc[c]cc1 + ON=[C]CBr | 469.7 |
| C-C | O=[N+]([O-])c1ccc([C]=NO)cc1 + [CH2]Br | 388.6 |
| C-Br | [CH2]C(=NO)c1ccc([N+](=O)[O-])cc1 + [Br] | 235.5 |
| N-O | [N]=C(CBr)c1ccc([N+](=O)[O-])cc1 + [OH] | 268.5 |
| C-H | O=[N+]([O-])c1[c]cc(C(CBr)=NO)cc1 + [H] | 483.8 |
| C-H | O=[N+]([O-])c1c[c]c(C(CBr)=NO)cc1 + [H] | 472.8 |
| C-H | O=[N+]([O-])c1ccc(C([CH]Br)=NO)cc1 + [H] | 371.9 |
| O-H | [O]N=C(CBr)c1ccc([N+](=O)[O-])cc1 + [H] | 351.6 |

**CC(=O)OCC(O)CC#N**

| bond | radicals formed | bond dissociation enthalpy (kJ/mol) |
| --- | --- | --- |
| C-C | [CH3] + N#CCC(O)CO[C]=O | 404.2 |
| C-O | C[C]=O + N#CCC(O)C[O] | 421.8 |
| C-O | CC([O])=O + [CH2]C(O)CC#N | 379.5 |
| C-C | [CH2]OC(C)=O + N#CC[CH]O | 371.2 |
| C-O | CC(=O)OC[CH]CC#N + [OH] | 411.9 |
| C-C | CC(=O)OC[CH]O + [CH2]C#N | 321.7 |
| C-C | [CH2]C(O)COC(C)=O + [C]#N | 511.5 |
| C-H | [CH2]C(=O)OCC(O)CC#N + [H] | 412.5 |
| C-H | CC(=O)O[CH]C(O)CC#N + [H] | 420.5 |
| C-H | CC(=O)OC[C](O)CC#N + [H] | 386.9 |
| O-H | CC(=O)OCC([O])CC#N + [H] | 456.6 |
| C-H | CC(=O)OCC(O)[CH]C#N + [H] | 396.7 |

**C#CC(CS(C)(=O)=O)OC(C)=O**

| bond | radicals formed | bond dissociation enthalpy (kJ/mol) |
| --- | --- | --- |
| C-C | [C]#C + CC(=O)O[CH]CS(C)(=O)=O | 499.9 |
| C-C | C#C[CH]OC(C)=O + [CH2]S(C)(=O)=O | 337.1 |
| C-S | C#CC([CH2])OC(C)=O + C[S](=O)=O | 303.7 |
| C-S | C#CC(C[S](=O)=O)OC(C)=O + [CH3] | 305.6 |
| C-O | C#C[CH]CS(C)(=O)=O + CC([O])=O | 309.7 |
| C-O | C#CC([O])CS(C)(=O)=O + C[C]=O | 423.9 |
| C-C | C#CC(CS(C)(=O)=O)O[C]=O + [CH3] | 401.1 |
| C-H | [C]#CC(CS(C)(=O)=O)OC(C)=O + [H] | 560.5 |
| C-H | C#C[C](CS(C)(=O)=O)OC(C)=O + [H] | 363.0 |
| C-H | C#CC([CH]S(C)(=O)=O)OC(C)=O + [H] | 430.9 |
| C-H | C#CC(CS([CH2])(=O)=O)OC(C)=O + [H] | 437.7 |
| C-H | C#CC(CS(C)(=O)=O)OC([CH2])=O + [H] | 416.4 |

**O=CCCCc1ccc([N+](=O)[O-])cc1**

| bond | radicals formed | bond dissociation enthalpy (kJ/mol) |
| --- | --- | --- |
| C-C | [CH]=O + [CH2]CCc1ccc([N+](=O)[O-])cc1 | 352.4 |
| C-C | [CH2]C=O + [CH2]Cc1ccc([N+](=O)[O-])cc1 | 350.1 |
| C-C | [CH2]CC=O + [CH2]c1ccc([N+](=O)[O-])cc1 | 323.0 |
| C-C | [CH2]CCC=O + O=[N+]([O-])c1cc[c]cc1 | 436.7 |
| C-H | O=[C]CCCc1ccc([N+](=O)[O-])cc1 + [H] | 374.6 |
| C-H | O=C[CH]CCc1ccc([N+](=O)[O-])cc1 + [H] | 382.2 |
| C-H | O=CC[CH]Cc1ccc([N+](=O)[O-])cc1 + [H] | 414.9 |
| C-H | O=CCC[CH]c1ccc([N+](=O)[O-])cc1 + [H] | 375.9 |
| C-H | O=CCCCc1[c]cc([N+](=O)[O-])cc1 + [H] | 474.0 |
| C-H | O=CCCCc1c[c]c([N+](=O)[O-])cc1 + [H] | 482.8 |
| C-N | O=CCCCc1cc[c]cc1 + O=[N+][O-] | 310.5 |

**CSC=Cc1cccc(O)c1**

| bond | radicals formed | bond dissociation enthalpy (kJ/mol) |
| --- | --- | --- |
| C-S | [CH3] + Oc1cccc(C=C[S])c1 | 267.7 |
| C-S | C[S] + [CH]=Cc1cccc(O)c1 | 355.8 |
| C-C | [CH]=CSC + Oc1c[c]ccc1 | 489.6 |
| C-O | CSC=Cc1c[c]ccc1 + [OH] | 466.0 |
| C-H | [CH2]SC=Cc1cccc(O)c1 + [H] | 392.0 |
| C-H | CS[C]=Cc1cccc(O)c1 + [H] | 428.6 |
| C-H | CSC=[C]c1cccc(O)c1 + [H] | 436.2 |
| C-H | CSC=Cc1[c]ccc(O)c1 + [H] | 467.3 |
| C-H | CSC=Cc1c[c]cc(O)c1 + [H] | 471.7 |
| C-H | CSC=Cc1cc[c]c(O)c1 + [H] | 475.2 |
| O-H | CSC=Cc1cccc([O])c1 + [H] | 366.9 |
| C-H | CSC=Cc1[c]c(O)ccc1 + [H] | 463.1 |

**NCCc1cccc(Cl)c1**

| bond | radicals formed | bond dissociation enthalpy (kJ/mol) |
| --- | --- | --- |
| C-N | [NH2] + [CH2]Cc1cccc(Cl)c1 | 363.3 |
| C-C | [CH2]N + [CH2]c1cccc(Cl)c1 | 297.8 |
| C-C | [CH2]CN + Clc1c[c]ccc1 | 435.9 |
| C-Cl | NCCc1c[c]ccc1 + [Cl] | 405.6 |
| N-H | [NH]CCc1cccc(Cl)c1 + [H] | 420.3 |
| C-H | N[CH]Cc1cccc(Cl)c1 + [H] | 384.9 |
| C-H | NC[CH]c1cccc(Cl)c1 + [H] | 374.5 |
| C-H | NCCc1[c]ccc(Cl)c1 + [H] | 473.8 |
| C-H | NCCc1c[c]cc(Cl)c1 + [H] | 471.6 |
| C-H | NCCc1cc[c]c(Cl)c1 + [H] | 479.8 |
| C-H | NCCc1[c]c(Cl)ccc1 + [H] | 477.8 |

**c1cnc2scnc2n1**

| bond | radicals formed | bond dissociation enthalpy (kJ/mol) |
| --- | --- | --- |
| C-H | [c]1cnc2scnc2n1 + [H] | 452.0 |
| C-H | [c]1cnc2ncsc2n1 + [H] | 456.2 |
| C-H | [c]1nc2nccnc2s1 + [H] | 458.0 |

**OCc1cccc2ccc(Cl)cc12**

| bond | radicals formed | bond dissociation enthalpy (kJ/mol) |
| --- | --- | --- |
| C-O | [OH] + [CH2]c1cccc2ccc(Cl)cc12 | 336.5 |
| C-C | [CH2]O + Clc1ccc2ccc[c]c2c1 | 417.2 |
| C-Cl | OCc1cccc2cc[c]cc12 + [Cl] | 405.7 |
| O-H | [O]Cc1cccc2ccc(Cl)cc12 + [H] | 441.8 |
| C-H | O[CH]c1cccc2ccc(Cl)cc12 + [H] | 345.9 |
| C-H | OCc1[c]ccc2ccc(Cl)cc12 + [H] | 471.8 |
| C-H | OCc1c[c]cc2ccc(Cl)cc12 + [H] | 472.9 |
| C-H | OCc1cc[c]c2ccc(Cl)cc12 + [H] | 474.0 |
| C-H | OCc1cccc2[c]cc(Cl)cc12 + [H] | 473.8 |
| C-H | OCc1cccc2c[c]c(Cl)cc12 + [H] | 479.3 |
| C-H | OCc1cccc2ccc(Cl)[c]c12 + [H] | 478.5 |